Isomers (calculated, isolated molecules, 298.15 K)

C11H21NO4SSi (±1.2 kJ/mol):

isomer	ΔH relative to the lowest isomer listed (kJ/mol)
C[Si](C)(C[N+](=O)[O-])OCC[C@H]1CO[C@H]2CCS[C@@H]12	0
C[Si](C)(C[N+](=O)[O-])OCC[C@H]1CO[C@@H]2CCS[C@H]12	1
C[Si](C)(C[N+](=O)[O-])OCC[C@H]1CO[C@H]2CCS[C@H]12	46
C[Si](C)(C[N+](=O)[O-])OCC[C@H]1CO[C@@H]2CCS[C@@H]12	52

C9H14O3 (±0.9 kJ/mol):

isomer	ΔH relative to the lowest isomer listed (kJ/mol)
O=C(O)[C@H](CC1CCC1)[C@@H]1CO1	0
O=C(O)[C@H](CC1CCC1)[C@H]1CO1	1

C4H8F2N2O (±0.8 kJ/mol):

isomer	ΔH relative to the lowest isomer listed (kJ/mol)
NC/C(CC(F)F)=N/O	0
NC/C(CC(F)F)=N\O	9

C9H15NO (±0.9 kJ/mol):

isomer	ΔH relative to the lowest isomer listed (kJ/mol)
CC(=O)NC/C=C/CC1CC1	0
CC(=O)NC/C=C\CC1CC1	6

C7H13NO2 (±1.9 kJ/mol):

isomer	ΔH relative to the lowest isomer listed (kJ/mol)
CC(=O)NCCCCC=O	0
NC[C@H]1C[C@H](O)CCC1=O	17
NCCC(=O)[C@H](O)C1CC1	121
NC[C@H](O)C(=O)CC1CC1	122
C=CCN(C)C(=O)COC	138
C#CCC[C@H](O)[C@H](O)CN	198
C/C(=C\[N+](=O)[O-])C(C)(C)C	310
C=CC[C@H](CCCO)N=O	315

C16H25F2N (±1.2 kJ/mol):

isomer	ΔH relative to the lowest isomer listed (kJ/mol)
C=C[C@H]1CC[C@]23CCCCC[C@H]2CN(C(F)F)C[C@H]13	0
C=C[C@H]1CC[C@]23CCCCC[C@@H]2CN(C(F)F)C[C@H]13	3
C=C[C@H]1CC[C@]23CCCCC[C@H]2CN(C(F)F)C[C@@H]13	27
C=C[C@H]1CC[C@@]23CCCCC[C@H]2CN(C(F)F)C[C@H]13	42